Relaxed molecules, calculated positions (Å). Atoms in the order of the SMILES, hydrogens last

atom x y z
O1 1.909 0.816 -2.310
C2 0.813 1.173 -1.970
S3 0.396 2.874 -1.633
C4 -0.344 0.222 -1.734
C5 -0.320 -0.266 -0.305
C6 0.676 -1.148 0.116
C7 0.727 -1.585 1.433
C8 -0.231 -1.123 2.320
F9 -0.186 -1.541 3.594
C10 -1.228 -0.246 1.940
C11 -1.262 0.182 0.616
H12 1.639 3.321 -1.846
H13 -0.219 -0.607 -2.428
H14 -1.288 0.724 -1.943
H15 1.420 -1.489 -0.590
H16 1.488 -2.269 1.775
H17 -1.954 0.090 2.664
H18 -2.034 0.871 0.302

Bonds of each atom but hydrogen, with their lengths:
O1: C2 1.202
C2: O1 1.202, S3 1.783, C4 1.516
S3: C2 1.783, H12 1.338
C4: C2 1.516, C5 1.510, H13 1.088, H14 1.089
C5: C4 1.510, C6 1.395, C11 1.392
C6: C5 1.395, C7 1.389, H15 1.081
C7: C6 1.389, C8 1.385, H16 1.079
C8: C7 1.385, F9 1.342, C10 1.381
F9: C8 1.342
C10: C8 1.381, C11 1.392, H17 1.079
C11: C5 1.392, C10 1.392, H18 1.081

Double bond: O1=C2
Aromatic bonds: C5:C6, C5:C11, C6:C7, C7:C8, C8:C10, C10:C11

SMILES: O=C(S)Cc1ccc(F)cc1

---

atom x y z
C1 0.188 1.933 1.241
N2 0.264 0.988 0.136
C3 -0.242 -0.174 0.254
C4 -0.988 -0.670 1.469
Cl5 0.155 -1.465 2.594
C6 -0.121 -1.166 -0.870
C7 0.829 -0.735 -1.972
O8 0.388 0.430 -2.636
H9 0.199 1.462 2.224
H10 1.040 2.604 1.172
H11 -0.715 2.537 1.143
H12 -1.721 -1.420 1.188
H13 -1.476 0.128 2.018
H14 0.208 -2.119 -0.444
H15 -1.118 -1.336 -1.289
H16 1.827 -0.588 -1.550
H17 0.894 -1.519 -2.724
H18 0.387 1.111 -1.953

Bonds of each atom but hydrogen, with their lengths:
C1: N2 1.456, H9 1.090, H10 1.087, H11 1.091
N2: C1 1.456, C3 1.273
C3: N2 1.273, C4 1.510, C6 1.504
C4: C3 1.510, Cl5 1.790, H12 1.086, H13 1.085
Cl5: C4 1.790
C6: C3 1.504, C7 1.517, H14 1.094, H15 1.095
C7: C6 1.517, O8 1.412, H16 1.093, H17 1.088
O8: C7 1.412, H18 0.964

Double bond: N2=C3

SMILES: C/N=C(\CCl)CCO

---

atom x y z
C1 2.439 -0.130 -0.921
P2 0.865 -0.914 -0.562
C3 0.229 -1.485 -2.148
O4 0.913 -1.956 0.485
C5 -0.237 0.475 -0.112
C6 -1.565 -0.024 0.470
C7 -1.790 0.930 1.631
Cl8 -2.507 2.467 1.049
C9 -0.371 1.155 2.108
O10 0.413 1.223 0.924
H11 2.811 0.325 -0.007
H12 3.141 -0.887 -1.264
H13 2.326 0.639 -1.686
H14 0.874 -2.280 -2.518
H15 0.196 -0.677 -2.879
H16 -0.772 -1.890 -2.008
H17 -0.395 1.144 -0.963
H18 -2.378 -0.015 -0.251
H19 -1.440 -1.031 0.871
H20 -2.453 0.545 2.399
H21 -0.236 2.081 2.660
H22 -0.062 0.303 2.721

Bonds of each atom but hydrogen, with their lengths:
C1: P2 1.795, H11 1.087, H12 1.088, H13 1.091
P2: C1 1.795, C3 1.802, O4 1.478, C5 1.829
C3: P2 1.802, H14 1.089, H15 1.090, H16 1.089
O4: P2 1.478
C5: P2 1.829, C6 1.533, O10 1.434, H17 1.094
C6: C5 1.533, C7 1.519, H18 1.087, H19 1.091
C7: C6 1.519, Cl8 1.793, C9 1.514, H20 1.085
Cl8: C7 1.793
C9: C7 1.514, O10 1.422, H21 1.086, H22 1.094
O10: C5 1.434, C9 1.422

Double bond: P2=O4

SMILES: CP(C)(=O)[C@H]1C[C@H](Cl)CO1

---

atom x y z
O1 -1.796 1.482 -1.803
C2 -1.596 0.926 -0.741
C3 -1.336 1.788 0.494
O4 -0.343 1.300 1.368
C5 0.947 1.300 0.911
C6 1.336 1.767 -0.340
C7 2.686 1.716 -0.692
C8 3.634 1.211 0.184
C9 3.228 0.748 1.435
C10 1.893 0.790 1.799
C11 -1.647 -0.554 -0.613
C12 -1.634 -1.312 -1.787
C13 -1.705 -2.695 -1.723
C14 -1.798 -3.331 -0.488
C15 -1.820 -2.582 0.683
C16 -1.737 -1.195 0.624
H17 -2.252 1.822 1.085
H18 -1.110 2.796 0.145
H19 0.621 2.163 -1.044
H20 2.984 2.077 -1.666
H21 4.675 1.175 -0.100
H22 3.956 0.352 2.129
H23 1.561 0.437 2.765
H24 -1.570 -0.798 -2.735
H25 -1.687 -3.279 -2.632
H26 -1.853 -4.409 -0.437
H27 -1.896 -3.074 1.641
H28 -1.735 -0.619 1.537

Bonds of each atom but hydrogen, with their lengths:
O1: C2 1.215
C2: O1 1.215, C3 1.528, C11 1.486
C3: C2 1.528, O4 1.410, H17 1.091, H18 1.090
O4: C3 1.410, C5 1.369
C5: O4 1.369, C6 1.391, C10 1.394
C6: C5 1.391, C7 1.396, H19 1.079
C7: C6 1.396, C8 1.386, H20 1.081
C8: C7 1.386, C9 1.394, H21 1.080
C9: C8 1.394, C10 1.384, H22 1.081
C10: C5 1.394, C9 1.384, H23 1.081
C11: C2 1.486, C12 1.398, C16 1.396
C12: C11 1.398, C13 1.386, H24 1.080
C13: C12 1.386, C14 1.392, H25 1.081
C14: C13 1.392, C15 1.390, H26 1.081
C15: C14 1.390, C16 1.391, H27 1.080
C16: C11 1.396, C15 1.391, H28 1.080

Double bond: O1=C2
Aromatic bonds: C5:C6, C5:C10, C6:C7, C7:C8, C8:C9, C9:C10, C11:C12, C11:C16, C12:C13, C13:C14, C14:C15, C15:C16

SMILES: O=C(COc1ccccc1)c1ccccc1

---

atom x y z
N1 -0.093 -0.262 1.626
C2 0.989 0.034 0.688
C3 0.490 0.707 -0.581
Br4 -0.439 2.368 -0.121
C5 -0.422 -0.110 -1.493
N6 -1.309 -0.906 -0.863
O7 -0.307 -0.028 -2.701
H8 0.260 -0.815 2.394
H9 -0.447 0.603 2.015
H10 1.770 0.667 1.116
H11 1.450 -0.910 0.390
H12 1.327 1.026 -1.192
H13 -1.945 -1.441 -1.425
H14 -1.324 -0.934 0.147

Bonds of each atom but hydrogen, with their lengths:
N1: C2 1.462, H8 1.010, H9 1.012
C2: N1 1.462, C3 1.521, H10 1.093, H11 1.092
C3: C2 1.521, Br4 1.958, C5 1.527, H12 1.084
Br4: C3 1.958
C5: C3 1.527, N6 1.348, O7 1.216
N6: C5 1.348, H13 1.003, H14 1.010
O7: C5 1.216

Double bond: C5=O7

SMILES: NC[C@H](Br)C(N)=O

---

atom x y z
C1 2.413 1.535 -0.174
C2 1.369 0.794 -1.006
C3 1.692 0.992 -2.487
C4 1.296 -0.693 -0.620
C5 0.385 -1.472 -1.568
O6 0.210 -2.832 -1.184
C7 0.874 -0.921 0.846
C8 -0.513 -0.437 1.177
C9 -0.726 0.836 1.712
C10 -2.004 1.286 2.007
C11 -3.100 0.458 1.768
C12 -4.425 0.914 2.074
N13 -5.494 1.285 2.320
C14 -2.905 -0.821 1.241
C15 -1.622 -1.258 0.951
H16 3.402 1.100 -0.333
H17 2.459 2.583 -0.471
H18 2.204 1.503 0.893
H19 0.390 1.241 -0.811
H20 1.851 2.050 -2.697
H21 0.895 0.645 -3.140
H22 2.608 0.462 -2.757
H23 2.308 -1.106 -0.720
H24 -0.613 -1.034 -1.568
H25 0.768 -1.423 -2.587
H26 1.028 -3.300 -1.359
H27 0.925 -1.989 1.046
H28 1.593 -0.436 1.506
H29 0.120 1.481 1.908
H30 -2.158 2.271 2.425
H31 -3.756 -1.463 1.067
H32 -1.468 -2.248 0.542

Bonds of each atom but hydrogen, with their lengths:
C1: C2 1.527, H16 1.092, H17 1.090, H18 1.088
C2: C1 1.527, C3 1.529, C4 1.538, H19 1.094
C3: C2 1.529, H20 1.090, H21 1.087, H22 1.092
C4: C2 1.538, C5 1.528, C7 1.542, H23 1.098
C5: C4 1.528, O6 1.424, H24 1.090, H25 1.090
O6: C5 1.424, H26 0.959
C7: C4 1.542, C8 1.506, H27 1.088, H28 1.090
C8: C7 1.506, C9 1.397, C15 1.398
C9: C8 1.397, C10 1.387, H29 1.082
C10: C9 1.387, C11 1.394, H30 1.081
C11: C10 1.394, C12 1.434, C14 1.397
C12: C11 1.434, N13 1.158
N13: C12 1.158
C14: C11 1.397, C15 1.386, H31 1.080
C15: C8 1.398, C14 1.386, H32 1.082

Triple bond: C12#N13
Aromatic bonds: C8:C9, C8:C15, C9:C10, C10:C11, C11:C14, C14:C15

SMILES: CC(C)[C@H](CO)Cc1ccc(C#N)cc1